Calculated positions (Å), relaxed molecules. Atoms in the order of the SMILES, hydrogens last

NC[C@@H](O)/C=C\Br:

atom,x (Å),y (Å),z (Å)
N1,-1.467,0.143,1.659
C2,-1.004,0.140,0.271
C3,0.455,-0.313,0.262
O4,0.571,-1.551,0.934
C5,0.956,-0.493,-1.132
C6,1.455,0.450,-1.920
Br7,1.652,2.252,-1.386
H8,-2.474,0.126,1.707
H9,-1.160,0.981,2.135
H10,-1.088,1.106,-0.234
H11,-1.592,-0.592,-0.283
H12,1.057,0.452,0.768
H13,-0.033,-1.480,1.683
H14,0.881,-1.497,-1.533
H15,1.789,0.277,-2.930

CC#CC/C(=N\C)OC:

atom,x (Å),y (Å),z (Å)
C1,2.809,-2.265,-0.851
C2,1.583,-1.774,-0.227
C3,0.574,-1.366,0.291
C4,-0.649,-0.840,0.900
C5,-0.828,0.632,0.600
N6,-1.267,1.159,-0.461
C7,-1.645,0.273,-1.550
O8,-0.440,1.379,1.652
C9,-0.524,2.789,1.460
H10,3.390,-1.439,-1.254
H11,2.580,-2.950,-1.665
H12,3.424,-2.794,-0.126
H13,-1.511,-1.388,0.521
H14,-0.613,-0.969,1.980
H15,-1.867,0.873,-2.428
H16,-0.850,-0.431,-1.804
H17,-2.543,-0.299,-1.302
H18,-0.168,3.227,2.386
H19,-1.551,3.087,1.260
H20,0.096,3.096,0.620

C=C[C@@H](O)C(=O)OC:

atom,x (Å),y (Å),z (Å)
C1,-1.085,2.498,-0.074
C2,-0.095,1.638,0.140
C3,-0.234,0.424,1.024
O4,-1.481,0.350,1.652
C5,-0.016,-0.831,0.196
O6,-0.881,-1.652,0.013
O7,1.216,-0.905,-0.297
C8,1.462,-2.056,-1.121
H9,-0.940,3.358,-0.711
H10,-2.048,2.358,0.395
H11,0.879,1.776,-0.315
H12,0.555,0.452,1.782
H13,-1.926,-0.422,1.280
H14,0.814,-2.034,-1.993
H15,1.276,-2.966,-0.558
H16,2.503,-1.986,-1.412

CC#C[C@@H]1N[C@H]1Oc1ccccc1:

atom,x (Å),y (Å),z (Å)
C1,-4.072,-2.297,0.667
C2,-3.164,-1.154,0.710
C3,-2.414,-0.211,0.752
C4,-1.523,0.920,0.762
N5,-1.871,2.143,-0.012
C6,-0.820,1.295,-0.490
O7,0.430,1.891,-0.439
C8,1.499,1.036,-0.391
C9,1.384,-0.343,-0.234
C10,2.542,-1.118,-0.192
C11,3.795,-0.534,-0.300
C12,3.893,0.848,-0.452
C13,2.753,1.633,-0.499
H14,-5.107,-1.969,0.745
H15,-3.956,-2.846,-0.264
H16,-3.868,-2.977,1.492
H17,-1.022,1.146,1.692
H18,-2.718,1.979,-0.545
H19,-0.987,0.685,-1.371
H20,0.417,-0.813,-0.138
H21,2.452,-2.189,-0.071
H22,4.685,-1.144,-0.266
H23,4.863,1.316,-0.537
H24,2.808,2.705,-0.619